Isomers, computed (gas phase, 298.15 K):

C11H10O (±0.2 kcal/mol):

isomer: relative enthalpy (kcal/mol)
C1=C[C@@H]2[C@H](C=C1)[C@@H]2c1ccco1: 0.9
C1=C[C@@H]2[C@H](C=C1)[C@H]2c1ccco1: 0.0

C8H20NOPSi (±0.5 kcal/mol):

CP(C)CC(=O)NC[Si](C)(C)C: 2.9
CP(C)CNC(=O)C[Si](C)(C)C: 0.0